Calculated positions (Å), a molecule relaxed and distorted. Atoms in the order of the SMILES, hydrogens last

# CP(C)[C@H]1CC[C@H]1Br

Relaxed:
atom x y z
C1 2.309 0.288 0.007
P2 0.632 1.042 0.070
C3 0.577 1.694 -1.645
C4 -0.328 -0.521 -0.152
C5 -0.312 -1.374 1.152
C6 -1.677 -0.757 1.536
C7 -1.852 -0.423 0.057
Br8 -2.816 1.206 -0.394
H9 3.049 1.085 -0.062
H10 2.510 -0.273 0.919
H11 2.426 -0.375 -0.853
H12 0.843 0.927 -2.375
H13 1.285 2.518 -1.729
H14 -0.417 2.073 -1.867
H15 -0.018 -1.020 -1.072
H16 0.513 -1.204 1.842
H17 -0.387 -2.438 0.935
H18 -2.430 -1.390 1.995
H19 -1.540 0.149 2.122
H20 -2.371 -1.208 -0.485

8.882 eV higher:
atom x y z
C1 2.271 0.273 0.031
P2 0.509 1.018 0.088
C3 0.623 2.040 -1.858
C4 -0.359 -0.486 -0.109
C5 -0.367 -1.254 1.121
C6 -1.809 -0.930 1.467
C7 -1.706 -0.390 -0.219
Br8 -2.983 1.210 -0.290
H9 3.149 0.967 -0.120
H10 2.508 0.023 0.884
H11 2.568 -0.356 -0.818
H12 0.780 0.847 -2.306
H13 1.313 2.485 -1.912
H14 -0.438 2.088 -2.040
H15 0.142 -0.972 -1.144
H16 0.593 -1.302 1.734
H17 -0.382 -2.355 0.967
H18 -2.522 -1.457 2.072
H19 -1.597 0.314 1.996
H20 -2.216 -1.337 -0.565